Vibrations, calculated (isolated molecules, harmonic):

NS(=O)(=O)[C@@H]1CCC[C@@H](C[C@@H]2C[C@H]3C[C@H](/C=N\O)[C@H]3C2)C1, C15H26N2O3S

Harmonic vibrations (cm^-1): 22, 28, 38, 51, 62, 99, 116, 120, 152, 160, 194, 198, 216, 242, 249, 269, 282, 317, 322, 349, 385, 391, 416, 420, 421, 436, 468, 495, 514, 546, 577, 602, 618, 639, 678, 725, 737, 774, 793, 801, 830, 852, 864, 871, 873, 884, 886, 898, 904, 918, 928, 940, 966, 987, 992, 1014, 1040, 1058, 1067, 1075, 1082, 1091, 1096, 1114, 1119, 1132, 1135, 1148, 1160, 1172, 1184, 1190, 1201, 1230, 1241, 1254, 1262, 1273, 1283, 1294, 1300, 1302, 1313, 1328, 1332, 1337, 1340, 1342, 1350, 1356, 1375, 1376, 1384, 1391, 1396, 1398, 1404, 1412, 1417, 1478, 1479, 1483, 1487, 1488, 1496, 1498, 1506, 1594, 1703, 2991, 2995, 3010, 3011, 3016, 3022, 3030, 3035, 3046, 3056, 3063, 3064, 3065, 3074, 3075, 3079, 3082, 3093, 3102, 3108, 3129, 3144, 3166, 3534, 3645, 3845
Zero-point energy: 1077 kJ/mol
Entropy at 298.15 K (vibrations below 60 cm^-1 counted as 60): 616.6 J/(mol K)
Rotational constants (GHz): 0.807, 0.101, 0.099

NS(=O)(=O)[C@@H]1CCC[C@@H](C[C@H]2C[C@@H]3C[C@H](/C=N\O)[C@H]3C2)C1, C15H26N2O3S

Harmonic vibrations (cm^-1): 14, 18, 32, 46, 49, 79, 109, 123, 142, 155, 189, 201, 223, 236, 252, 278, 285, 300, 321, 351, 374, 416, 419, 423, 453, 462, 467, 478, 505, 532, 542, 560, 610, 626, 635, 673, 726, 740, 787, 798, 819, 855, 869, 869, 875, 880, 897, 906, 914, 924, 931, 962, 971, 992, 1005, 1031, 1046, 1066, 1074, 1078, 1082, 1090, 1109, 1120, 1130, 1134, 1147, 1157, 1172, 1183, 1185, 1203, 1218, 1222, 1237, 1242, 1253, 1262, 1279, 1284, 1298, 1303, 1308, 1321, 1323, 1334, 1335, 1344, 1346, 1364, 1375, 1384, 1389, 1391, 1402, 1408, 1414, 1417, 1434, 1480, 1487, 1488, 1496, 1497, 1501, 1505, 1506, 1594, 1701, 2982, 2993, 2996, 3006, 3014, 3027, 3030, 3040, 3045, 3049, 3051, 3061, 3064, 3065, 3078, 3083, 3087, 3089, 3097, 3102, 3105, 3144, 3166, 3534, 3646, 3846
Zero-point energy: 1076 kJ/mol
Entropy at 298.15 K (vibrations below 60 cm^-1 counted as 60): 621.6 J/(mol K)
Rotational constants (GHz): 0.542, 0.108, 0.099

C#CC/C=C/c1cccc(CO)c1, C12H12O

Harmonic vibrations (cm^-1): 16, 36, 71, 82, 120, 161, 184, 252, 276, 309, 316, 325, 396, 430, 447, 533, 551, 620, 645, 654, 675, 703, 769, 785, 826, 886, 909, 926, 966, 971, 992, 1000, 1009, 1017, 1050, 1066, 1118, 1180, 1186, 1210, 1240, 1251, 1292, 1320, 1342, 1350, 1374, 1379, 1422, 1472, 1480, 1513, 1520, 1632, 1655, 1712, 2179, 3024, 3030, 3059, 3089, 3156, 3164, 3172, 3179, 3191, 3201, 3463, 3833
Zero-point energy: 535 kJ/mol
Entropy at 298.15 K (vibrations below 60 cm^-1 counted as 60): 473.4 J/(mol K)
Rotational constants (GHz): 1.556, 0.369, 0.302

C#CC/C=C\c1cccc(CO)c1, C12H12O

Harmonic vibrations (cm^-1): 23, 36, 50, 107, 122, 163, 208, 255, 298, 303, 344, 373, 422, 452, 468, 499, 571, 624, 646, 650, 675, 718, 739, 780, 821, 917, 928, 932, 940, 972, 987, 993, 999, 1016, 1046, 1070, 1112, 1182, 1189, 1204, 1220, 1264, 1279, 1321, 1328, 1349, 1367, 1421, 1438, 1475, 1483, 1515, 1525, 1630, 1654, 1696, 2174, 3027, 3049, 3095, 3098, 3149, 3175, 3175, 3177, 3186, 3201, 3464, 3834
Zero-point energy: 536 kJ/mol
Entropy at 298.15 K (vibrations below 60 cm^-1 counted as 60): 467.6 J/(mol K)
Rotational constants (GHz): 1.058, 0.555, 0.385

F[C@@H]1[C@H](SCc2cnco2)[C@H]1C(F)(F)F, C8H7F4NOS

Harmonic vibrations (cm^-1): 19, 29, 44, 52, 97, 123, 135, 190, 213, 235, 317, 335, 360, 399, 417, 558, 568, 578, 631, 657, 684, 727, 739, 759, 850, 856, 860, 893, 924, 935, 985, 995, 1042, 1049, 1113, 1115, 1129, 1145, 1166, 1188, 1209, 1239, 1246, 1273, 1278, 1291, 1307, 1366, 1372, 1461, 1494, 1552, 1642, 3072, 3135, 3168, 3200, 3203, 3270, 3286
Zero-point energy: 390 kJ/mol
Entropy at 298.15 K (vibrations below 60 cm^-1 counted as 60): 499.2 J/(mol K)
Rotational constants (GHz): 0.920, 0.287, 0.267